**Calculated geometry and vibrations (isolated molecules, Å, at the energy minimum)**

**OCC/C=C\C=C\c1ccncc1, C11H13NO**

26
OCC/C=C\C=C\c1ccncc1
C 1.469 -2.345 -1.120
C 3.220 -1.876 0.599
H 3.391 -2.949 0.737
O 2.318 -1.382 1.572
H 1.471 -1.814 1.431
C -1.475 3.346 1.054
N -2.745 3.734 0.889
C -0.133 -0.534 -0.533
C 0.218 -1.869 -0.977
H 2.602 -0.527 -0.940
C -3.164 1.593 -0.120
H -0.821 4.063 1.535
H -2.203 -0.811 -0.687
H 0.057 1.871 0.852
H 1.580 -3.375 -1.438
H 0.673 0.141 -0.277
C -0.979 2.113 0.661
C -1.409 -0.124 -0.414
C 2.735 -1.602 -0.823
C -3.562 2.853 0.309
H -3.880 0.929 -0.584
H -0.611 -2.528 -1.208
H 4.161 -1.361 0.776
H 3.514 -1.914 -1.521
H -4.589 3.170 0.182
C -1.836 1.197 0.044

Vibrational wavenumbers, cm⁻¹: 25, 32, 72, 89, 130, 158, 217, 231, 291, 313, 379, 384, 404, 434, 506, 565, 602, 624, 677, 744, 770, 823, 851, 871, 876, 891, 907, 972, 982, 1003, 1006, 1008, 1016, 1064, 1089, 1091, 1109, 1148, 1200, 1221, 1236, 1247, 1266, 1278, 1310, 1337, 1349, 1365, 1385, 1420, 1439, 1452, 1493, 1518, 1530, 1597, 1639, 1656, 1689, 3014, 3050, 3101, 3110, 3144, 3146, 3166, 3170, 3174, 3186, 3190, 3201, 3807
Zero-point energy: 5.917 eV
Entropy at 298.15 K (vibrations below 60 cm^-1 counted as 60): 465.0 J/(mol K)
Rotational constants (GHz): 1.901, 0.320, 0.287

**S/C=C/C=C/C1CC1, C7H10S**

18
S/C=C/C=C/C1CC1
H -3.389 -1.093 -1.346
H -2.361 1.130 -1.045
C 0.546 0.310 0.254
H 2.496 0.098 2.096
C 1.981 0.403 0.075
C -1.802 0.302 -0.627
H 0.187 0.139 1.263
H 4.675 0.574 -0.316
C -2.437 -0.389 0.542
C -2.455 -1.049 -0.809
H 0.045 0.614 -1.752
H -1.794 -1.890 -0.954
H -1.789 -0.817 1.291
C -0.334 0.425 -0.752
H 2.348 0.581 -0.931
C 2.850 0.277 1.088
S 4.594 0.366 1.003
H -3.362 0.016 0.921

Vibrational wavenumbers, cm⁻¹: 60, 82, 96, 169, 213, 243, 293, 358, 399, 442, 580, 774, 778, 799, 830, 839, 869, 920, 938, 963, 1001, 1025, 1049, 1080, 1114, 1135, 1185, 1204, 1227, 1239, 1313, 1327, 1341, 1411, 1471, 1515, 1634, 1697, 2705, 3131, 3145, 3146, 3150, 3155, 3158, 3172, 3235, 3248
Zero-point energy: 4.021 eV
Entropy at 298.15 K (vibrations below 60 cm^-1 counted as 60): 398.0 J/(mol K)
Rotational constants (GHz): 8.148, 0.494, 0.483

**S/C=C\C=C/C1CC1, C7H10S**

18
S/C=C\C=C/C1CC1
C 1.812 -2.229 -1.068
C -1.047 0.967 -0.008
H -1.149 0.557 -1.001
H -0.802 2.998 0.852
H 0.106 0.853 1.823
H -2.396 1.271 1.729
S 3.066 -2.782 0.031
C -1.381 2.434 0.136
H 0.203 -1.009 -1.519
C 0.022 0.413 0.834
H -3.251 1.237 0.121
H 3.579 -3.696 -0.795
C 0.928 -1.265 -0.760
H 1.622 -0.850 1.249
H 1.784 -2.715 -2.031
H -1.654 2.973 -0.757
C -2.331 1.404 0.659
C 0.888 -0.562 0.505

Vibrational wavenumbers, cm⁻¹: 18, 55, 111, 118, 173, 237, 312, 388, 484, 539, 674, 707, 746, 777, 790, 829, 864, 913, 935, 964, 984, 988, 1049, 1058, 1077, 1126, 1178, 1205, 1217, 1245, 1294, 1342, 1381, 1468, 1474, 1512, 1617, 1689, 2729, 3138, 3146, 3151, 3164, 3180, 3195, 3212, 3233, 3247
Zero-point energy: 4.025 eV
Entropy at 298.15 K (vibrations below 60 cm^-1 counted as 60): 400.5 J/(mol K)
Rotational constants (GHz): 7.261, 0.567, 0.548

**S/C=C/C=C\Cl, C4H5ClS**

11
S/C=C/C=C\Cl
H -1.566 -0.609 0.816
S 1.219 -1.342 -2.518
Cl 0.503 2.237 1.863
C -0.742 0.095 0.785
C 0.133 -1.033 -1.190
H 1.051 0.648 -0.310
C -0.724 1.030 1.741
C 0.230 -0.057 -0.274
H -0.688 -1.739 -1.155
H 2.060 -0.331 -2.269
H -1.475 1.100 2.510

Vibrational wavenumbers, cm⁻¹: 102, 119, 170, 262, 284, 387, 456, 597, 716, 774, 821, 829, 927, 965, 976, 1123, 1220, 1284, 1316, 1375, 1607, 1669, 2703, 3166, 3171, 3181, 3235
Zero-point energy: 2.073 eV
Entropy at 298.15 K (vibrations below 60 cm^-1 counted as 60): 355.0 J/(mol K)
Rotational constants (GHz): 7.332, 0.778, 0.704

**S/C=C\C=C\Cl, C4H5ClS**

11
S/C=C\C=C\Cl
Cl -3.273 0.052 1.496
C -0.814 -0.003 0.410
H -2.491 0.834 -0.603
H 2.129 0.142 -1.370
H -0.495 -0.491 1.324
C 0.161 0.250 -0.629
C -2.097 0.345 0.275
H -0.182 0.738 -1.532
S 2.180 -0.877 0.835
C 1.461 -0.079 -0.552
H 3.421 -0.911 0.346

Vibrational wavenumbers, cm⁻¹: 27, 96, 134, 197, 256, 390, 464, 574, 705, 756, 820, 863, 926, 970, 986, 1108, 1216, 1266, 1321, 1384, 1603, 1669, 2731, 3169, 3177, 3210, 3213
Zero-point energy: 2.060 eV
Entropy at 298.15 K (vibrations below 60 cm^-1 counted as 60): 366.0 J/(mol K)
Rotational constants (GHz): 7.108, 0.790, 0.711

**S/C=C/C=C/c1ccco1, C8H8OS**

18
S/C=C/C=C/c1ccco1
H 1.532 1.256 -3.054
C 0.637 0.397 -0.671
C -2.992 -1.304 0.553
H 4.354 2.051 -1.573
H 2.638 1.085 -0.195
C 2.242 1.364 -2.243
S 3.750 2.070 -2.766
H -0.085 0.284 -1.471
C 0.304 -0.002 0.573
H -3.828 -1.498 -0.093
H -0.925 -1.013 3.069
C 1.918 0.973 -0.999
C -1.451 -1.025 2.130
C -2.775 -1.497 1.877
H -3.469 -1.919 2.581
H 1.015 0.105 1.383
C -0.962 -0.579 0.936
O -1.902 -0.747 -0.038

Vibrational wavenumbers, cm⁻¹: 56, 70, 100, 160, 184, 243, 296, 299, 367, 402, 521, 604, 677, 745, 750, 788, 815, 816, 870, 878, 899, 935, 946, 965, 1000, 1031, 1102, 1169, 1187, 1215, 1252, 1297, 1312, 1323, 1332, 1427, 1524, 1591, 1645, 1681, 2704, 3145, 3168, 3174, 3175, 3258, 3269, 3292
Zero-point energy: 3.699 eV
Entropy at 298.15 K (vibrations below 60 cm^-1 counted as 60): 414.0 J/(mol K)
Rotational constants (GHz): 6.571, 0.334, 0.318